## Reaction energies (calculated, gas phase, 298.15 K, machine-learned potential, ±4 kJ/mol)

reaction: type; reaction enthalpy (kJ/mol); ΔG (kJ/mol)
O=C(O)c1cccc(C=CCO)c1 + Cl ⇌ O=C(O)c1cccc(C(Cl)CCO)c1: addition of hydrogen chloride to the C=C bond; -54.5; -7.3
O=C(O)c1cccc(C=CCO)c1 + CO ⇌ COC(=O)c1cccc(C=CCO)c1 + O: esterification with methanol; -20.9; -15.4
O=C(O)c1cccc(C=CCO)c1 + Br ⇌ O=C(O)c1cccc(CC(Br)CO)c1: addition of hydrogen bromide to the C=C bond; -69.9; -20.8
O=C(O)c1cccc(C=CCO)c1 + C=CC=C ⇌ O=C(O)c1cccc(C2CC=CCC2CO)c1: Diels-Alder reaction with 1,3-butadiene; -157.5; -90.8
O=C(O)c1cccc(C=CCO)c1 + ClCl ⇌ O=C(O)c1ccc(Cl)c(C=CCO)c1 + Cl: chlorination of the aromatic ring; -120.0; -117.2
O=C(O)c1cccc(C=CCO)c1 + ClCl ⇌ O=C(O)c1cccc(C=CCO)c1Cl + Cl: chlorination of the aromatic ring; -95.7; -92.0
O=C(O)c1cccc(C=CCO)c1 + O[N+](=O)[O-] ⇌ O=C(O)c1cccc(C=CCO)c1[N+](=O)[O-] + O: nitration of the aromatic ring with nitric acid; -88.9; -81.4
O=C(O)c1cccc(C=CCO)c1 + Br ⇌ O=C(O)c1cccc(C(Br)CCO)c1: addition of hydrogen bromide to the C=C bond; -63.8; -16.5
O=C(O)c1cccc(C=CCc2ccccc2)c1 + O ⇌ O=C(O)c1cccc(C(O)CCc2ccccc2)c1: addition of water to the C=C bond; -34.9; 14.0
O=C(O)c1cccc(C=CCc2ccccc2)c1 + Br ⇌ O=C(O)c1cccc(C(Br)CCc2ccccc2)c1: addition of hydrogen bromide to the C=C bond; -64.9; -16.1
O=C(O)c1cccc(C=CCc2ccccc2)c1 + C ⇌ Cc1cccc(C=CCc2ccccc2)c1 + O=CO: exchange of groups with methane; 43.0; 30.6
O=C(O)c1cccc(C=CCc2ccccc2)c1 + Cl ⇌ O=C(O)c1cccc(C(Cl)CCc2ccccc2)c1: addition of hydrogen chloride to the C=C bond; -55.2; -7.1
O=C(O)c1cccc(C=CCc2ccccc2)c1 + C=CC=C ⇌ O=C(O)c1cccc(C2CC=CCC2Cc2ccccc2)c1: Diels-Alder reaction with 1,3-butadiene; -158.4; -94.4
O=C(O)c1cccc(C=CCc2ccccc2)c1 + Cl ⇌ O=C(O)c1cccc(CC(Cl)Cc2ccccc2)c1: addition of hydrogen chloride to the C=C bond; -58.4; -11.4
O=C(O)c1cccc(C=CCc2ccccc2)c1 + BrBr ⇌ O=C(O)c1cccc(C(Br)C(Br)Cc2ccccc2)c1: addition of bromine to the C=C bond; -109.9; -56.7
O=C(O)c1cccc(C=CCc2ccccc2)c1 + ClCl ⇌ O=C(O)c1cccc(C=CCc2ccc(Cl)cc2)c1 + Cl: chlorination of the aromatic ring; -123.0; -119.6